**Bond dissociation enthalpies of COc1cccc(C(=O)CCN)c1, calculated (isolated molecules, 298.15 K, ±2 kJ/mol)**

bond	radicals formed	bond dissociation enthalpy (kJ/mol)
C-O	[CH3] + NCCC(=O)c1cccc([O])c1	278
C-O	C[O] + NCCC(=O)c1c[c]ccc1	429
C-C	COc1c[c]ccc1 + NCC[C]=O	414
C-C	COc1cccc([C]=O)c1 + [CH2]CN	360
C-C	[CH2]C(=O)c1cccc(OC)c1 + [CH2]N	328
C-N	[CH2]CC(=O)c1cccc(OC)c1 + [NH2]	364
C-H	[CH2]Oc1cccc(C(=O)CCN)c1 + [H]	411
C-H	COc1[c]ccc(C(=O)CCN)c1 + [H]	475
C-H	COc1c[c]cc(C(=O)CCN)c1 + [H]	472
C-H	COc1cc[c]c(C(=O)CCN)c1 + [H]	472
C-H	COc1cccc(C(=O)[CH]CN)c1 + [H]	391
C-H	COc1cccc(C(=O)C[CH]N)c1 + [H]	390
N-H	COc1cccc(C(=O)CC[NH])c1 + [H]	424
C-H	COc1[c]c(C(=O)CCN)ccc1 + [H]	471